Computed conformers (isolated molecules, atoms numbered as in the SMILES, hydrogens last, ±0.1 kcal/mol)

C#C[C@@H]1CC[C@H](CN)C[C@H]1C=C

conformer: shape | ΔE (kcal/mol)
- 1: C5-C6-C7-N8 63°; C6-C7-N8-H22 170°; C9-C10-C11-C12 -120°; C2 on C3 axial; C7 on C6 equatorial; C11 on C10 axial | 0.00
- 2: C5-C6-C7-N8 174°; C6-C7-N8-H22 -56°; C9-C10-C11-C12 -12°; C2 on C3 axial; C7 on C6 equatorial; C11 on C10 axial | 0.19
- 3: C5-C6-C7-N8 174°; C6-C7-N8-H22 175°; C9-C10-C11-C12 -119°; C2 on C3 axial; C7 on C6 equatorial; C11 on C10 axial | 0.20
- 4: C5-C6-C7-N8 176°; C6-C7-N8-H22 -67°; C9-C10-C11-C12 -116°; C2 on C3 equatorial; C7 on C6 axial; C11 on C10 equatorial | 0.28
- 5: C5-C6-C7-N8 62°; C6-C7-N8-H22 54°; C9-C10-C11-C12 -117°; C2 on C3 equatorial; C7 on C6 axial; C11 on C10 equatorial | 0.54

C#C[C@@H]1CC[C@@](CO)(O[C@@H]2CCCOC2)C[C@@H]1OC(F)(F)F

- 1: C5-C6-C7-O8 59°; C6-C7-O8-H31 40°; C5-C6-O9-C10 173°; C6-O9-C10-C11 -114°; C16-C17-O18-C19 102°; C2 on C3 equatorial; C7 on C6 axial; O9 on C6 equatorial; O18 on C17 axial; O9 on C10 equatorial; hydrogen bond O8-H···O9 2.25 Å | 0.00
- 2: C5-C6-C7-O8 -43°; C6-C7-O8-H31 -67°; C5-C6-O9-C10 -57°; C6-O9-C10-C11 -123°; C16-C17-O18-C19 104°; C2 on C3 equatorial; C7 on C6 axial; O9 on C6 equatorial; O18 on C17 axial; O9 on C10 equatorial; hydrogen bond O8-H···O18 1.97 Å | 1.91
- 3: C5-C6-C7-O8 -178°; C6-C7-O8-H31 -44°; C5-C6-O9-C10 -59°; C6-O9-C10-C11 -106°; C16-C17-O18-C19 130° | 2.63
- 4: C5-C6-C7-O8 176°; C6-C7-O8-H31 -39°; C5-C6-O9-C10 -56°; C6-O9-C10-C11 -129°; C16-C17-O18-C19 107°; hydrogen bond O8-H···O9 2.24 Å | 4.03
- 5: C5-C6-C7-O8 55°; C6-C7-O8-H31 43°; C5-C6-O9-C10 172°; C6-O9-C10-C11 -127°; C16-C17-O18-C19 105° | 4.70

C#C[C@@H]1CC[C@@](CO)(O[C@H]2CCCOC2)C[C@@H]1OC(F)(F)F

- 1: C5-C6-C7-O8 52°; C6-C7-O8-H31 -81°; C5-C6-O9-C10 -65°; C6-O9-C10-C11 144°; C16-C17-O18-C19 113°; C2 on C3 axial; C7 on C6 equatorial; O9 on C6 axial; O18 on C17 equatorial; O9 on C10 axial | 0.00
- 2: C5-C6-C7-O8 175°; C6-C7-O8-H31 -62°; C5-C6-O9-C10 -54°; C6-O9-C10-C11 160°; C16-C17-O18-C19 119°; hydrogen bond O8-H···O14 1.95 Å | 1.60
- 3: C5-C6-C7-O8 58°; C6-C7-O8-H31 55°; C5-C6-O9-C10 62°; C6-O9-C10-C11 129°; C16-C17-O18-C19 120° | 3.58
- 4: C5-C6-C7-O8 -172°; C6-C7-O8-H31 176°; C5-C6-O9-C10 -180°; C6-O9-C10-C11 105°; C16-C17-O18-C19 108° | 3.65
- 5: C5-C6-C7-O8 -170°; C6-C7-O8-H31 81°; C5-C6-O9-C10 -175°; C6-O9-C10-C11 98°; C16-C17-O18-C19 130° | 4.45

C#C[C@@H]1CC[C@@H](CO)[C@@]2([C@@H](OC)[C@@H]3CCCC[C@@H]3S)NCOC[C@@H]12

- 1: C5-C6-C7-O8 -161°; C6-C7-O8-H34 -178°; C6-C9-C10-O11 -59°; C9-C10-O11-C12 -133°; C9-C10-C13-C14 -128°; hydrogen bond N20-H···O8 2.17 Å | 0.00
- 2: C5-C6-C7-O8 63°; C6-C7-O8-H34 -173°; C6-C9-C10-O11 -42°; C9-C10-O11-C12 -135°; C9-C10-C13-C14 -136°; hydrogen bond N20-H···O8 2.29 Å | 0.73
- 3: C5-C6-C7-O8 -54°; C6-C7-O8-H34 71°; C6-C9-C10-O11 -50°; C9-C10-O11-C12 -137°; C9-C10-C13-C14 -124° | 0.99
- 4: C5-C6-C7-O8 62°; C6-C7-O8-H34 -70°; C6-C9-C10-O11 -178°; C9-C10-O11-C12 -108°; C9-C10-C13-C14 -129°; hydrogen bond N20-H···O8 2.17 Å | 2.15
- 5: C5-C6-C7-O8 -61°; C6-C7-O8-H34 69°; C6-C9-C10-O11 -59°; C9-C10-O11-C12 -131°; C9-C10-C13-C14 -129° | 3.34

C#C[C@@H]1CC[C@@H](CO)[C@]2([C@@H](OC)[C@@H]3CCCC[C@H]3S)NCOC[C@H]12

- 1: C5-C6-C7-O8 -172°; C6-C7-O8-H34 74°; C6-C9-C10-O11 49°; C9-C10-O11-C12 -153°; C9-C10-C13-C14 -100°; C2 on C3 equatorial; C7 on C6 equatorial; C10 on C9 axial; N20 on C9 equatorial; C23 on C24 axial; C6 on C9 axial; C10 on C9 equatorial; C3 on C24 equatorial; C10 on C13 equatorial; S19 on C18 equatorial; hydrogen bond N20-H···O8 2.20 Å | 0.00
- 2: C5-C6-C7-O8 -69°; C6-C7-O8-H34 -62°; C6-C9-C10-O11 81°; C9-C10-O11-C12 -126°; C9-C10-C13-C14 -64°; C2 on C3 equatorial; C7 on C6 equatorial; C10 on C9 axial; N20 on C9 equatorial; C23 on C24 axial; C6 on C9 axial; C10 on C9 equatorial; C3 on C24 equatorial; C10 on C13 equatorial; S19 on C18 equatorial | 5.95
- 3: C5-C6-C7-O8 -61°; C6-C7-O8-H34 -66°; C6-C9-C10-O11 -67°; C9-C10-O11-C12 -137°; C9-C10-C13-C14 -104°; C2 on C3 equatorial; C7 on C6 equatorial; C10 on C9 axial; N20 on C9 equatorial; C23 on C24 axial; C6 on C9 axial; C10 on C9 equatorial; C3 on C24 equatorial; C10 on C13 equatorial; S19 on C18 equatorial | 6.20
- 4: C5-C6-C7-O8 -173°; C6-C7-O8-H34 175°; C6-C9-C10-O11 52°; C9-C10-O11-C12 -131°; C9-C10-C13-C14 -105°; hydrogen bond N20-H···O8 1.98 Å | 6.98
- 5: C5-C6-C7-O8 -69°; C6-C7-O8-H34 174°; C6-C9-C10-O11 -153°; C9-C10-O11-C12 -71°; C9-C10-C13-C14 -74°; C2 on C3 equatorial; C7 on C6 equatorial; C10 on C9 axial; N20 on C9 equatorial; C23 on C24 axial; C6 on C9 axial; C10 on C9 equatorial; C3 on C24 equatorial; C10 on C13 equatorial; S19 on C18 equatorial | 7.59

C#C[C@@H]1CC[C@H](CO)[C@@]2([C@H](OC)[C@H]3CCCC[C@@H]3S)NCOC[C@H]12

- 1: C5-C6-C7-O8 172°; C6-C7-O8-H34 35°; C6-C9-C10-O11 -161°; C9-C10-O11-C12 155°; C9-C10-C13-C14 90°; hydrogen bond O8-H···N20 2.03 Å | 0.00
- 2: C5-C6-C7-O8 -37°; C6-C7-O8-H34 170°; C6-C9-C10-O11 -168°; C9-C10-O11-C12 162°; C9-C10-C13-C14 85°; C2 on C3 axial; C7 on C6 equatorial; C10 on C9 axial; N20 on C9 equatorial; C23 on C24 equatorial; C6 on C9 equatorial; C10 on C9 axial; C3 on C24 equatorial; C10 on C13 equatorial; S19 on C18 equatorial | 1.10
- 3: C5-C6-C7-O8 -50°; C6-C7-O8-H34 177°; C6-C9-C10-O11 -59°; C9-C10-O11-C12 146°; C9-C10-C13-C14 109° | 3.55
- 4: C5-C6-C7-O8 80°; C6-C7-O8-H34 -71°; C6-C9-C10-O11 179°; C9-C10-O11-C12 122°; C9-C10-C13-C14 71° | 6.23
- 5: C5-C6-C7-O8 -29°; C6-C7-O8-H34 167°; C6-C9-C10-O11 -98°; C9-C10-O11-C12 147°; C9-C10-C13-C14 98°; C2 on C3 axial; C7 on C6 equatorial; C10 on C9 axial; N20 on C9 equatorial; C23 on C24 equatorial; C6 on C9 equatorial; C10 on C9 axial; C3 on C24 equatorial; C10 on C13 equatorial; S19 on C18 equatorial | 6.93